Molecules heated until they break, 1.5 ps at each temperature, calculated

| SMILES | first breaks at (K) | bonds broken | pieces |
| --- | --- | --- | --- |
| N#CC#CC#CNN[Si]1(CP)O[SiH](C=CC2CC2)O[Si]([SiH3])([SiH2]F)O1 | 3200 | C–C, C≡C and N–N | C6H18FNO3PSi5, C4N and CHN |
| CC(C)([SiH2]C=O)P1(c2ccc(/C=C/[SiH2]C(F)(F)F)cc2)=NP(ON=[N+]=[N-])(C23CC(C45CC(N[N+](=O)[O-])(C4)C5)(C2)C3)=N[PH](S)=N1 | 2500 | 3 C–C, C–P, N–N and N–O | C13H19F3N3O2P3SSi2, C10H13N, N3 and NO2 |
| COBOC(=O)C1CC(C#CC(=O)O)CC(NO)C1 | 3200 | C–C and C–N | C11H14BO5 and H2NO |
| O=C[SiH2][PH]1=N[PH]([SiH2]C=O)=N[PH]([SiH2]C=O)=N1 | 3200 | 2 C–H, 2 C–Si, N=P, 3 P–Si and Si–H | P3H4N3, CH3OSi, 2 H2Si, 2 CO (carbon monoxide) and H |
| CC(C)(P)[SiH]1O[SiH](C(C)(C)P)O[Si](C(C)(C)P)(C(C)(C)P)O1 | 4000 | C–C, 2 C–H, 2 C–P, C–Si, P–H and Si–H | C8H21O3P3Si3, C3H6, CH3, H2P and 2 H |
| C(#CC12CC3CC(C#CC4CCCCC4)(C1)CC(C#CC1CCCCC1)(C3)C2)C1CCCCC1 | 4000 | 5 C–C and C–H | C30H38 and 2 C2H4 |
| NNOONOONN | 1000 | 2 O–O | 2 H3N2O and HNO2 |
| C[SiH2]C12c3ccccc3C(c3cc(CC45CC6CC(CC(C6)C4)C5)ccc31)c1cc(-c3ccccc3)ccc12 | 4000 | 8 C–C and 2 C–H | C28H23Si, C5H7, C3H4, C2H2 and 2 H |

* * *

| SMILES | first breaks at (K) | bonds broken | pieces |
| --- | --- | --- | --- |
| COSC12CC3CC(CC(Oc4ccc(P)cc4)(C3)C1)C2 | 3200 | C–C and C–O | C11H17OS and C6H6OP |
| BN=Nc1c(Oc2ccc(/N=N/C3CCCCC3)cc2)cc2ccc3c(C)ccc4ccc1c2c43 | 3200 | C–C and 2 C–N | C23H16BN2O, C6H11 and N2 |
| SOSC12CC([Si]3(C45CC(SOS)(C4)C5)O[SiH2]O[Si](C45CC(SOS)(C4)C5)(C45CC(SOS)(C4)C5)O3)(C1)C2 | 1800 | C–C and 3 O–S | C20H27O5S5Si3, 2 HSO and HS |
| c1ccc2c(c1)C1c3ccccc3C2(C2CCCCC2)c2ccc(C3CCCCC3)cc21 | 4000 | 6 C–C and C–H | C20H17, C4H8, C6H5 and C2H4 |

* * *

SMILES	first breaks at (K)	bonds broken	pieces
[SiH3]c1c([SiH3])c([SiH3])c([SiH3])c([SiH3])c1[SiH3]	3200	C~C and C–Si	C6H15Si5 and H3Si
CC(C)(B[SiH2]C1CCCC([SiH2]C(C)(C)[SiH2]Br)C1)NO	3200	B–H, 2 C–C, C–Si and Si–H	C9H21BNOSi and C3H10BrSi2
FSSSSNC12CC(C34CC5CC(CC(C5)C3)C4)(C1)C2	2500	C–C and N–S	C15H22N and S4F
CC(C)(C)c1cc(C(=O)O)c2c(Cl)c(O)c(B[SiH2]P)cc2c1C#CCl	4000	B–Si, C–C and Si–H	C16H12BCl2O3, PSiH3 and CH3

* * *

| SMILES | first breaks at (K) | bonds broken | pieces |
| --- | --- | --- | --- |
| COC1COC([N+](=O)[O-])COC(C(F)(F)S)CO1 | 3200 | C–H, C–N, 3 C–O and N=O | C3H4F2OS, C3H6O, C2H2O2, NO and HO |
| N#CPNNC12CC(C#CC(=O)Br)(C1)C2 | 4000 | Br–C, 5 C–C, C–H, C≡C, N–N and P–H | CH2N2P, C2H3N, C3H2, C2H2, CO (carbon monoxide) and Br |
| O=[N+]([O-])[SiH]1O[SiH]([N+](=O)[O-])O[Si]([N+](=O)[O-])([N+](=O)[O-])O1 | 4000 | 2 N=O, 4 N–Si and O–Si | Si3H2NO7, NO2 and 2 NO |
| ONNC[Si](CNNO)(CNNO)CNNO | 1800 | 3 N–H and 3 N–O | C4H14N8OSi and 3 H2O (water) |

* * *

SMILES                                                                     first breaks at (K)  bonds broken                         pieces
FBC1CC12CC2BF                                                              none up to 4000      none                                 C5H8B2F2
O=C(NCF)SS[SiH](SSC(=O)NCF)[Si](SSC(=O)NCF)(SSC(=O)NCF)SSC(=O)NCF          3200                 C–H, 2 C–N, 3 C–S, 2 S–S and 2 S–Si  C2H4FNOS4Si2, 2 C2H3FNO, 2 CH3FN, S3, COS and 2 other small pieces
O=[N+]([O-])BC1CC(c2ccc(N[SiH3])cc2)C1                                     2500                 B–N and N=O                          C10H15BNOSi and NO
CC(C)(C)C(C)(C)C(C)(C)[SiH](C(C)(C)C(C)(C)C(C)(C)C)C(C)(C)C(C)(C)C(C)(C)C  1800                 2 C–Si                               C10H22Si and 2 C10H21

* * *

| SMILES | first breaks at (K) | bonds broken | pieces |
| --- | --- | --- | --- |
| C=CC(C)(C)C1C(Sc2ccccc2)C(C#N)C1C(=O)NC(=O)Oc1ccccc1 | 4000 | 5 C–C, 3 C–H, C–N, C–O and C–S | C8H9, C7H5NS, C6H5O, CH3, CHNO and 2 other small pieces |
| COCNNC1C(NNCOC)C(NNCOC)C1NNCOC | 2500 | 2 C–C and N–N | C6H16N4O2, C4H10N3O and C2H6NO |
| C[Si]1(C(=O)O)O[SiH](OO[SiH2]C23CC(C=O)(C2)C3)O[Si](C=O)(C(=O)P)O1 | 2500 | 2 C–C, C–P and 2 C–Si | C8H14O8Si4, CHO, H2P and CO |
| COC1CCC1OC | 4000 | 2 C–H and C–O | C5H8O, CH2O and 2 H |
| O=C(NC1CC1)c1cc2c(C(=O)NC3CC3)cc(C(=O)NC3CC3)c(C(=O)NC3CC3)c2cc1C(=O)NC1CC1 | 3200 | 2 C–C and C–N | C27H27N4O5, C2H4 and CH2N |
| O=C(Cl)C#CC1CC12CC2C#CC#CC#CO | 4000 | 3 C–C | C9H4O and C5H3ClO |
| CN=NB1NBNBN1N=NC | 2500 | B–N, 2 C–N and N–N | B3H4N3, 2 CH3 and 2 N2 (nitrogen) |
| O=C(O)NNNS[Si](F)(C1CCCCC1)C12CC(PC3CCCCC3)(C1)C2 | 3200 | 2 C–C, N–N and O–H | C17H30FNPSSi and CH3N2O2 |